Effects of one substituent, calculated (gas phase, 298.15 K, ±2 kJ/mol):

Bond dissociation enthalpy

substituent      molecule                   product                             bond dissociation enthalpy (kJ/mol)
methoxycarbonyl  COC(=O)CC#CCC(C)(C)C       COC(=O)CC#C[CH]C(C)(C)C + [H]       377
methyl           CCC#CCC(C)(C)C             CCC#C[CH]C(C)(C)C + [H]             375
nitro            CC(C)(C)CC#CC[N+](=O)[O-]  CC(C)(C)[CH]C#CC[N+](=O)[O-] + [H]  379
hydroxymethyl    CC(C)(C)CC#CCCO            CC(C)(C)[CH]C#CCCO + [H]            376
cyano            CC(C)(C)CC#CCC#N           CC(C)(C)[CH]C#CCC#N + [H]           378
fluoro           CC(C)(C)CC#CCF             CC(C)(C)[CH]C#CCF + [H]             377
benzyl           CC(C)(C)CC#CCCc1ccccc1     CC(C)(C)[CH]C#CCCc1ccccc1 + [H]     373
bromo            CC(C)(C)CC#CCBr            CC(C)(C)[CH]C#CCBr + [H]            374
mercapto         CC(C)(C)CC#CCS             CC(C)(C)[CH]C#CCS + [H]             375
cyclopropyl      CC(C)(C)CC#CCC1CC1         CC(C)(C)[CH]C#CCC1CC1 + [H]         375
tert-butyl       CC(C)(C)CC#CCC(C)(C)C      CC(C)(C)[CH]C#CCC(C)(C)C + [H]      375
aminomethyl      CC(C)(C)CC#CCCN            CC(C)(C)[CH]C#CCCN + [H]            376

substituent      molecule                            product                                      bond dissociation enthalpy (kJ/mol)
mercapto         CS(=O)(=O)CCc1cccc(S)c1             CS(=O)(=O)C[CH]c1cccc(S)c1 + [H]             370
ethyl            CCc1cccc(CCS(C)(=O)=O)c1            CCc1cccc([CH]CS(C)(=O)=O)c1 + [H]            369
methoxycarbonyl  COC(=O)c1cccc(CCS(C)(=O)=O)c1       COC(=O)c1cccc([CH]CS(C)(=O)=O)c1 + [H]       368
acetamido        CC(=O)Nc1cccc(CCS(C)(=O)=O)c1       CC(=O)Nc1cccc([CH]CS(C)(=O)=O)c1 + [H]       370
trifluoromethyl  CS(=O)(=O)CCc1cccc(C(F)(F)F)c1      CS(=O)(=O)C[CH]c1cccc(C(F)(F)F)c1 + [H]      368
methyl           Cc1cccc(CCS(C)(=O)=O)c1             Cc1cccc([CH]CS(C)(=O)=O)c1 + [H]             367
fluoro           CS(=O)(=O)CCc1cccc(F)c1             CS(=O)(=O)C[CH]c1cccc(F)c1 + [H]             368
nitro            CS(=O)(=O)CCc1cccc([N+](=O)[O-])c1  CS(=O)(=O)C[CH]c1cccc([N+](=O)[O-])c1 + [H]  369
methoxy          COc1cccc(CCS(C)(=O)=O)c1            COc1cccc([CH]CS(C)(=O)=O)c1 + [H]            370
bromo            CS(=O)(=O)CCc1cccc(Br)c1            CS(=O)(=O)C[CH]c1cccc(Br)c1 + [H]            368
cyano            CS(=O)(=O)CCc1cccc(C#N)c1           CS(=O)(=O)C[CH]c1cccc(C#N)c1 + [H]           370
isopropyl        CC(C)c1cccc(CCS(C)(=O)=O)c1         CC(C)c1cccc([CH]CS(C)(=O)=O)c1 + [H]         369

Deprotonation enthalpy

substituent     molecule                   product                       deprotonation enthalpy (kJ/mol)
phenyl          OC(O)(Cc1ccccc1)c1ccncc1   [O-]C(O)(Cc1ccccc1)c1ccncc1   1456
chloro          OC(O)(CCl)c1ccncc1         [O-]C(O)(CCl)c1ccncc1         1443
benzyl          OC(O)(CCc1ccccc1)c1ccncc1  [O-]C(O)(CCc1ccccc1)c1ccncc1  1459
2-hydroxyethyl  OCCCC(O)(O)c1ccncc1        [O-]C(O)(CCCO)c1ccncc1        1425
2-thienyl       OC(O)(Cc1cccs1)c1ccncc1    [O-]C(O)(Cc1cccs1)c1ccncc1    1446
H               CC(O)(O)c1ccncc1           CC([O-])(O)c1ccncc1           1475